Conformers of O=C(Nc1ccccn1)[C@@H]1CCS[C@H]2CSCCC[C@@H]2C1, calculated (isolated molecules, atoms numbered as in the SMILES, hydrogens last, ±0.4 kJ/mol)

conformer	shape	energy above the lowest (kJ/mol)
1	O1-C2-N3-C4 -2°; C2-N3-C4-C5 0°; O1-C2-C10-C11 115°	0.00
2	O1-C2-N3-C4 2°; C2-N3-C4-C5 0°; O1-C2-C10-C11 43°	0.48
3	O1-C2-N3-C4 -1°; C2-N3-C4-C5 2°; O1-C2-C10-C11 74°	1.15
4	O1-C2-N3-C4 1°; C2-N3-C4-C5 -1°; O1-C2-C10-C11 -100°	1.19
5	O1-C2-N3-C4 4°; C2-N3-C4-C5 0°; O1-C2-C10-C11 13°	1.23